Effects of one substituent, computed (isolated molecules, 298.15 K, ±3 kJ/mol):

Bond dissociation enthalpy:

substituent: molecule, product, bond dissociation enthalpy (kJ/mol)
nitro: N#CCC(=O)NC[N+](=O)[O-], N#CC[C]=O + [NH]C[N+](=O)[O-], 412.7
chloro: N#CCC(=O)NCCl, N#CC[C]=O + [NH]CCl, 415.3
cyano: N#CCNC(=O)CC#N, N#CC[NH] + N#CC[C]=O, 416.3
ethynyl: C#CCNC(=O)CC#N, C#CC[NH] + N#CC[C]=O, 419.4
mercapto: N#CCC(=O)NCS, N#CC[C]=O + [NH]CS, 419.4
methylsulfonyl: CS(=O)(=O)CNC(=O)CC#N, CS(=O)(=O)C[NH] + N#CC[C]=O, 419.7
methylthio: CSCNC(=O)CC#N, CSC[NH] + N#CC[C]=O, 420.6
methoxycarbonyl: COC(=O)CNC(=O)CC#N, COC(=O)C[NH] + N#CC[C]=O, 421.0
hydroxymethyl: N#CCC(=O)NCCO, N#CC[C]=O + [NH]CCO, 421.0
formyl: N#CCC(=O)NCC=O, N#CC[C]=O + [NH]CC=O, 422.1
H: CNC(=O)CC#N, C[NH] + N#CC[C]=O, 422.3
amino: N#CCC(=O)NCN, N#CC[C]=O + [NH]CN, 423.3
methyl: CCNC(=O)CC#N, CC[NH] + N#CC[C]=O, 423.4
ethyl: CCCNC(=O)CC#N, CCC[NH] + N#CC[C]=O, 423.7
cyclobutyl: N#CCC(=O)NCC1CCC1, N#CC[C]=O + [NH]CC1CCC1, 423.7
cyclopropyl: N#CCC(=O)NCC1CC1, N#CC[C]=O + [NH]CC1CC1, 424.0
tert-butyl: CC(C)(C)CNC(=O)CC#N, CC(C)(C)C[NH] + N#CC[C]=O, 424.1
isopropyl: CC(C)CNC(=O)CC#N, CC(C)C[NH] + N#CC[C]=O, 424.3
dimethylamino: CN(C)CNC(=O)CC#N, CN(C)C[NH] + N#CC[C]=O, 425.1
acetoxy: CC(=O)OCNC(=O)CC#N, CC(=O)OC[NH] + N#CC[C]=O, 425.9

Hydration of the carbonyl group with O:

substituent: molecule, product, reaction enthalpy (kJ/mol)
hydroxy: COc1ccc(C(CO)CC=O)cc1, COc1ccc(C(CO)CC(O)O)cc1, -36.4
mercapto: COc1ccc(C(CS)CC=O)cc1, COc1ccc(C(CS)CC(O)O)cc1, -34.1
H: COc1ccc(C(C)CC=O)cc1, COc1ccc(C(C)CC(O)O)cc1, -32.9
methoxy: COCC(CC=O)c1ccc(OC)cc1, COCC(CC(O)O)c1ccc(OC)cc1, -32.4
2-thienyl: COc1ccc(C(CC=O)Cc2cccs2)cc1, COc1ccc(C(Cc2cccs2)CC(O)O)cc1, -32.3
cyclobutyl: COc1ccc(C(CC=O)CC2CCC2)cc1, COc1ccc(C(CC(O)O)CC2CCC2)cc1, -32.2
isopropenyl: C=C(C)CC(CC=O)c1ccc(OC)cc1, C=C(C)CC(CC(O)O)c1ccc(OC)cc1, -30.2
methoxymethyl: COCCC(CC=O)c1ccc(OC)cc1, COCCC(CC(O)O)c1ccc(OC)cc1, -24.5